Calculated forces (eV/Å, ±0.009) and positions (Å), a distorted molecule. Atoms in the order of the SMILES, hydrogens last

C=C[C@H](CF)N/C=C\[C@@H]1CO1

Energy above the relaxed shape: 1.031 eV

C1: force (0.012, 0.002, 0.006); at (-0.974, -1.505, -1.696)
C2: force (-0.009, 0.011, 0.015); at (0.353, -1.498, -1.797)
C3: force (0.033, -0.100, -0.031); at (1.276, -0.689, -0.921)
C4: force (-0.003, 0.004, -0.001); at (2.234, -1.591, -0.167)
F5: force (0.000, -0.011, 0.016); at (1.525, -2.363, 0.740)
N6: force (0.238, 0.272, -0.429); at (0.612, 0.184, 0.020)
C7: force (1.643, 1.341, -3.212); at (0.035, 1.343, -0.463)
C8: force (0.185, 0.180, -0.393); at (-0.976, 2.036, 0.088)
C9: force (0.047, -0.082, 0.052); at (-1.722, 1.665, 1.307)
C10: force (0.019, 0.011, 0.015); at (-1.068, 1.325, 2.576)
O11: force (-0.008, -0.031, -0.005); at (-1.643, 0.298, 1.759)
H12: force (-0.002, -0.001, -0.008); at (-1.490, -0.902, -0.962)
H13: force (-0.005, -0.001, -0.006); at (-1.575, -2.121, -2.349)
H14: force (-0.002, 0.002, 0.007); at (0.840, -2.116, -2.545)
H15: force (-0.023, 0.023, 0.022); at (1.904, -0.062, -1.566)
H16: force (-0.005, 0.016, 0.009); at (2.753, -2.267, -0.847)
H17: force (-0.001, -0.006, -0.001); at (2.949, -0.994, 0.396)
H18: force (-0.109, 0.032, 0.027); at (0.038, -0.301, 0.698)
H19: force (-1.982, -1.679, 3.911); at (0.638, 1.841, -1.635)
H20: force (-0.013, 0.000, 0.029); at (-1.277, 2.951, -0.400)
H21: force (-0.005, 0.013, -0.024); at (-2.725, 2.068, 1.375)
H22: force (-0.008, 0.006, 0.001); at (0.014, 1.318, 2.612)
H23: force (-0.003, 0.000, 0.001); at (-1.583, 1.498, 3.511)